# Calculated geometry and vibrations (gas phase, Å, at the energy minimum)

## Cc1ccnnc1OCc1ccn(C)c1S(C)(=O)=O, C12H15N3O3S

Vibrational wavenumbers, cm⁻¹: 30, 38, 46, 73, 96, 132, 141, 146, 154, 161, 203, 215, 236, 255, 278, 290, 305, 319, 359, 366, 381, 431, 502, 506, 515, 553, 577, 599, 617, 623, 648, 725, 750, 762, 771, 779, 794, 861, 864, 876, 973, 976, 979, 995, 1013, 1024, 1043, 1067, 1069, 1073, 1112, 1143, 1148, 1154, 1197, 1241, 1252, 1258, 1296, 1328, 1352, 1361, 1377, 1392, 1412, 1419, 1431, 1442, 1452, 1466, 1467, 1472, 1484, 1492, 1496, 1509, 1522, 1537, 1583, 1609, 1647, 3048, 3053, 3069, 3095, 3117, 3139, 3150, 3158, 3166, 3172, 3175, 3186, 3202, 3246, 3264
Zero-point energy: 703 kJ/mol
Entropy at 298.15 K (vibrations below 60 cm^-1 counted as 60): 571.2 J/(mol K)
Rotational constants (GHz): 0.625, 0.242, 0.218

34
Cc1ccnnc1OCc1ccn(C)c1S(C)(=O)=O
C -2.494 2.226 -2.709
C -2.478 1.705 -1.309
C -3.176 2.257 -0.268
C -3.072 1.667 1.000
N -2.335 0.602 1.246
N -1.644 0.045 0.238
C -1.711 0.567 -0.969
O -1.020 0.002 -1.971
C -0.161 -1.103 -1.623
C 1.042 -0.623 -0.878
C 1.813 0.507 -1.228
C 2.813 0.627 -0.291
N 2.699 -0.377 0.618
C 3.622 -0.573 1.724
C 1.618 -1.156 0.266
S 1.090 -2.524 1.205
C 0.023 -1.836 2.426
O 2.236 -3.070 1.876
O 0.302 -3.355 0.344
H -1.484 2.470 -3.036
H -3.116 3.114 -2.780
H -2.874 1.469 -3.393
H -3.796 3.131 -0.416
H -3.603 2.068 1.852
H 0.123 -1.513 -2.589
H -0.711 -1.848 -1.061
H 1.646 1.159 -2.068
H 3.610 1.345 -0.205
H 4.177 -1.497 1.603
H 3.088 -0.614 2.670
H 4.301 0.275 1.733
H -0.799 -1.330 1.927
H -0.326 -2.675 3.026
H 0.595 -1.145 3.041

## Cc1ccnnc1S[C@H]1NC[C@H](F)N1, C8H11FN4S

Vibrational wavenumbers, cm⁻¹: 30, 65, 72, 112, 145, 158, 165, 197, 256, 294, 337, 407, 412, 425, 453, 485, 549, 561, 594, 684, 720, 764, 776, 810, 853, 856, 869, 889, 964, 971, 977, 1007, 1019, 1042, 1065, 1072, 1134, 1139, 1152, 1163, 1209, 1227, 1269, 1288, 1314, 1349, 1363, 1365, 1395, 1418, 1435, 1437, 1467, 1485, 1494, 1496, 1584, 1630, 3038, 3073, 3098, 3103, 3128, 3136, 3154, 3184, 3202, 3557, 3625
Zero-point energy: 515 kJ/mol
Entropy at 298.15 K (vibrations below 60 cm^-1 counted as 60): 474.6 J/(mol K)
Rotational constants (GHz): 1.342, 0.360, 0.298

25
Cc1ccnnc1S[C@H]1NC[C@H](F)N1
C 2.653 -1.878 -1.122
C 1.749 -0.849 -1.720
C 1.958 -0.286 -2.954
C 1.046 0.667 -3.418
N -0.011 1.061 -2.728
N -0.231 0.528 -1.520
C 0.601 -0.389 -1.032
S 0.247 -1.073 0.543
C -1.318 -0.184 0.931
N -1.772 -0.693 2.214
C -1.565 0.401 3.172
C -1.700 1.647 2.321
F -3.080 1.936 2.180
N -1.113 1.232 1.116
H 3.471 -2.112 -1.800
H 3.068 -1.522 -0.179
H 2.102 -2.794 -0.905
H 2.808 -0.571 -3.558
H 1.166 1.137 -4.384
H -2.009 -0.422 0.126
H -2.760 -0.891 2.146
H -2.299 0.360 3.971
H -0.562 0.346 3.593
H -1.255 2.554 2.719
H -1.194 1.797 0.287

## Cc1ccnnc1S[C@H]1NC[C@@H](F)N1, C8H11FN4S

Vibrational wavenumbers, cm⁻¹: 30, 47, 84, 107, 131, 153, 170, 221, 257, 296, 361, 405, 411, 435, 457, 506, 550, 565, 635, 716, 723, 743, 764, 813, 853, 857, 864, 888, 969, 977, 981, 1008, 1035, 1046, 1066, 1077, 1135, 1139, 1153, 1163, 1214, 1234, 1269, 1281, 1306, 1340, 1366, 1382, 1399, 1418, 1434, 1436, 1456, 1485, 1494, 1505, 1584, 1631, 3037, 3081, 3103, 3112, 3133, 3136, 3137, 3184, 3202, 3554, 3574
Zero-point energy: 516 kJ/mol
Entropy at 298.15 K (vibrations below 60 cm^-1 counted as 60): 472.1 J/(mol K)
Rotational constants (GHz): 1.212, 0.405, 0.367

25
Cc1ccnnc1S[C@H]1NC[C@@H](F)N1
C 1.578 2.801 0.383
C 0.374 2.183 1.016
C -0.197 2.655 2.171
C -1.326 2.002 2.677
N -1.873 0.944 2.104
N -1.330 0.466 0.977
C -0.261 1.053 0.446
S 0.394 0.404 -1.044
C -0.779 -0.997 -1.376
N -0.232 -1.651 -2.545
C 0.593 -2.757 -2.029
C 0.246 -2.898 -0.542
F 1.365 -2.511 0.221
N -0.852 -2.027 -0.380
H 1.347 3.142 -0.626
H 2.383 2.070 0.297
H 1.930 3.646 0.969
H 0.214 3.515 2.683
H -1.812 2.338 3.582
H -1.750 -0.549 -1.557
H -1.004 -2.024 -3.079
H 1.652 -2.520 -2.110
H 0.394 -3.670 -2.585
H 0.023 -3.907 -0.207
H -1.078 -1.710 0.552

## Cc1ccoc1C(=O)NC(=O)[C@H]1CCCC[C@H]1S, C13H17NO3S

Vibrational wavenumbers, cm⁻¹: 23, 32, 56, 58, 86, 105, 122, 134, 148, 187, 192, 222, 242, 266, 272, 284, 333, 375, 386, 443, 446, 482, 493, 559, 609, 626, 631, 648, 672, 688, 736, 766, 786, 796, 841, 857, 880, 881, 909, 918, 928, 938, 946, 994, 1040, 1057, 1069, 1073, 1085, 1106, 1112, 1121, 1150, 1153, 1200, 1212, 1236, 1254, 1286, 1289, 1296, 1307, 1325, 1330, 1357, 1373, 1389, 1394, 1414, 1415, 1440, 1483, 1494, 1495, 1496, 1507, 1509, 1513, 1544, 1659, 1743, 1775, 2714, 3018, 3020, 3032, 3048, 3049, 3056, 3081, 3084, 3093, 3096, 3098, 3108, 3171, 3257, 3288, 3584
Zero-point energy: 751 kJ/mol
Entropy at 298.15 K (vibrations below 60 cm^-1 counted as 60): 566.8 J/(mol K)
Rotational constants (GHz): 0.783, 0.200, 0.188

35
Cc1ccoc1C(=O)NC(=O)[C@H]1CCCC[C@H]1S
C -1.458 -2.004 3.704
C -1.195 -2.911 2.550
C -1.492 -4.310 2.488
C -1.091 -4.742 1.269
O -0.562 -3.726 0.550
C -0.631 -2.610 1.344
C -0.113 -1.352 0.790
O -0.152 -0.312 1.422
N 0.405 -1.483 -0.481
C 1.066 -0.547 -1.293
O 1.667 -0.966 -2.255
C 0.966 0.917 -0.944
C 1.943 1.736 -1.781
C 1.859 3.214 -1.418
C 0.437 3.741 -1.575
C -0.538 2.919 -0.743
C -0.482 1.429 -1.076
S -1.265 1.012 -2.668
H -2.526 -1.967 3.918
H -1.106 -1.000 3.494
H -0.957 -2.378 4.597
H -1.947 -4.907 3.260
H -1.113 -5.699 0.781
H 0.442 -2.418 -0.860
H 1.216 1.022 0.115
H 2.952 1.355 -1.627
H 1.728 1.592 -2.841
H 2.549 3.787 -2.039
H 2.179 3.350 -0.380
H 0.383 4.788 -1.276
H 0.145 3.702 -2.628
H -1.559 3.276 -0.872
H -0.281 3.026 0.316
H -1.106 0.891 -0.363
H -0.365 1.575 -3.479

## Cc1ccsc1C(=O)O[C@H]1CC[C@]2(C(F)F)CCCN[C@]2(O)S1, C15H19F2NO3S2

Vibrational wavenumbers, cm⁻¹: 17, 24, 42, 64, 67, 95, 107, 111, 146, 158, 174, 189, 221, 239, 249, 250, 267, 298, 305, 323, 340, 345, 364, 378, 399, 412, 422, 452, 464, 470, 476, 505, 552, 563, 586, 602, 619, 650, 688, 705, 734, 735, 748, 778, 796, 839, 853, 866, 890, 896, 898, 904, 926, 964, 970, 993, 1020, 1041, 1059, 1061, 1073, 1088, 1096, 1107, 1116, 1127, 1133, 1161, 1176, 1189, 1200, 1227, 1241, 1260, 1279, 1283, 1306, 1324, 1333, 1356, 1366, 1381, 1387, 1392, 1394, 1409, 1410, 1412, 1423, 1432, 1451, 1486, 1487, 1488, 1490, 1497, 1499, 1502, 1516, 1582, 1766, 2979, 3035, 3048, 3053, 3057, 3063, 3093, 3094, 3103, 3107, 3109, 3125, 3130, 3134, 3139, 3216, 3252, 3546, 3784
Zero-point energy: 875 kJ/mol
Entropy at 298.15 K (vibrations below 60 cm^-1 counted as 60): 636.6 J/(mol K)
Rotational constants (GHz): 0.466, 0.129, 0.123

42
Cc1ccsc1C(=O)O[C@H]1CC[C@]2(C(F)F)CCCN[C@]2(O)S1
C -3.375 2.789 -3.542
C -2.228 1.867 -3.816
C -1.946 1.321 -5.095
C -0.849 0.502 -5.103
S -0.134 0.379 -3.564
C -1.311 1.431 -2.882
C -1.284 1.784 -1.465
O -2.059 2.530 -0.917
O -0.263 1.166 -0.818
C -0.146 1.459 0.598
C -1.081 0.571 1.390
C -0.781 -0.910 1.215
C 0.621 -1.394 1.645
C 0.646 -2.868 1.206
F -0.392 -3.527 1.807
F 1.763 -3.535 1.573
C 0.815 -1.260 3.162
C 2.241 -1.548 3.629
C 3.247 -0.760 2.808
N 3.023 -1.001 1.386
C 1.740 -0.636 0.888
O 1.744 -0.962 -0.480
S 1.562 1.220 1.075
H -3.917 2.993 -4.463
H -4.061 2.352 -2.818
H -3.028 3.728 -3.116
H -2.537 1.533 -5.973
H -0.425 -0.029 -5.938
H -0.377 2.512 0.746
H -2.102 0.770 1.062
H -1.014 0.869 2.436
H -1.514 -1.480 1.784
H -0.933 -1.175 0.165
H 0.531 -2.970 0.130
H 0.557 -0.238 3.444
H 0.106 -1.920 3.663
H 2.339 -1.267 4.679
H 2.460 -2.609 3.546
H 3.171 0.305 3.060
H 4.261 -1.084 3.038
H 3.736 -0.586 0.801
H 1.197 -0.320 -0.946